# Isomers (calculated, isolated molecules, 298.15 K, ±0.9 kJ/mol)

## C13H16S

isomer	relative enthalpy (kJ/mol)
c1ccc(CS[C@@H]2C[C@H]3C[C@H]3C2)cc1	0
c1ccc(CS[C@H]2C[C@H]3C[C@H]3C2)cc1	6

## C8H14N2S

isomer	relative enthalpy (kJ/mol)
C1N[C@H]2CC[C@H]3CN[C@H]3[C@@H]2S1	0
C1N[C@H]2CC[C@H]3CN[C@@H]3[C@H]2S1	10
C1N[C@H]2CC[C@@H]3CN[C@H]3[C@@H]2S1	17
C1N[C@H]2CC[C@@H]3CN[C@H]3[C@H]2S1	19